## Geometry (calculated, isolated molecules, Å, at the energy minimum)

### CCCO/C=C/Cl, C5H9ClO

16
CCCO/C=C/Cl
H 1.5124 -2.6640 1.3631
O 0.2376 0.8871 0.3668
H -0.8500 -2.2192 0.6673
H -0.3576 -1.1019 1.9268
C 0.0371 2.0158 -0.3421
Cl -0.9327 3.7159 -2.1401
H 1.4538 -2.1418 -0.3187
C -0.1744 -1.3919 0.8916
H -0.3588 -0.4779 -1.0557
C -0.8192 2.1818 -1.3527
H 1.9524 -1.0106 0.9368
H -1.6101 0.0193 0.1021
C 1.2716 -1.8278 0.7094
H -1.4761 1.4272 -1.7472
H 0.6664 2.8249 -0.0019
C -0.5524 -0.2368 -0.0053

Rotational constants (GHz): 9.297, 0.701, 0.685

### CCCO/C=C\Cl, C5H9ClO

16
CCCO/C=C\Cl
O 0.2127 0.5723 -0.4512
H -1.2253 -0.8738 2.8755
H -1.9865 -1.6522 0.6291
Cl 1.5627 3.2526 -0.6271
C -1.3795 -0.7496 0.7202
H 1.3002 -0.1096 -2.0888
H -1.1062 -0.6825 -1.4210
H 0.2061 -1.4902 -0.5359
C 1.7923 1.8684 -1.6200
H 2.5228 1.9657 -2.4036
H 0.1161 -1.6261 2.0154
H -2.0650 0.0987 0.7216
C 1.1168 0.7353 -1.4352
C -0.5063 -0.6596 -0.5081
C -0.5726 -0.7801 2.0096
H 0.0118 0.1307 2.1194

Rotational constants (GHz): 4.518, 0.931, 0.819

### CC(C)(C)CC(=O)SCC(F)F, C8H14F2OS

26
CC(C)(C)CC(=O)SCC(F)F
O 0.6666 0.5285 -1.7054
H 1.6184 -0.8269 1.0918
C 0.0587 -1.9936 -2.7597
F -1.7040 -1.5634 -4.2230
C -0.0199 2.2116 0.8177
C 0.8583 -0.2716 -0.8208
S 0.5963 -2.0176 -1.0448
F -2.1920 -2.5206 -2.3217
H 0.1901 -2.9966 -3.1604
H -1.4930 -0.0812 0.5097
H 2.2076 0.7162 0.4565
C 1.3236 0.0849 0.5682
H 1.7801 1.5658 2.7850
H -0.7395 2.7386 1.4452
C 0.2677 0.8342 1.4091
H -0.8412 -0.9768 1.8827
H 0.6782 -1.2876 -3.3072
H -1.7355 0.5236 2.1466
C -1.0240 0.0239 1.4888
C -1.3876 -1.5932 -2.9014
C 0.8475 1.0007 2.8123
H 0.8905 2.8107 0.7694
H -1.6139 -0.6203 -2.4711
H 0.1450 1.5389 3.4492
H -0.4263 2.1398 -0.1890
H 1.0481 0.0321 3.2723

Rotational constants (GHz): 1.510, 0.387, 0.382

### O=C(O)[C@@H](CO)NO, C3H7NO4

15
O=C(O)[C@@H](CO)NO
H 2.4818 0.1628 1.7284
O 0.7954 1.4923 -1.5839
C -1.1084 -1.1125 0.1557
O -2.0375 -0.2391 0.7591
H -1.6194 -1.5793 -0.6830
H -0.7838 -1.8963 0.8464
O 2.1012 -0.2697 0.9523
C 0.1210 -0.3743 -0.3749
O 0.3938 1.0509 1.5464
H 0.7764 -1.0718 -0.8930
N -0.3290 0.6399 -1.3092
H -1.5633 0.2916 1.4094
C 0.8704 0.2316 0.7975
H -0.9780 1.2437 -0.8138
H 0.8793 1.4301 -2.5373

Rotational constants (GHz): 2.306, 1.956, 1.392

### COc1ccccc1CN, C8H11NO

21
COc1ccccc1CN
H -1.7513 -0.2186 -1.8642
H 0.2862 0.6585 2.4351
H -3.0423 -1.4756 1.2031
H 0.5424 -1.6504 2.0381
C 1.6149 1.0952 -0.5292
H 2.5569 1.4714 -0.1505
C 1.3009 1.2439 -1.8797
C 1.0974 0.2884 1.8094
C 0.7445 0.4765 0.3564
C -0.4794 -0.0012 -0.1394
H -3.1449 -0.2348 -0.0653
H -2.4387 -1.8283 -0.4310
C -2.5482 -1.0567 0.3329
H 1.9950 1.7287 -2.5505
C -0.8100 0.1432 -1.4815
H -0.1728 0.8730 -3.3913
N 1.3686 -1.0925 2.2117
H 2.1006 -1.4757 1.6271
O -1.2872 -0.6002 0.7828
H 1.9787 0.8888 2.0340
C 0.0888 0.7663 -2.3481

Rotational constants (GHz): 1.636, 1.375, 0.792

### FC(F)(F)c1ccc(C/C=C/c2ccco2)cc1, C14H11F3O

29
FC(F)(F)c1ccc(C/C=C/c2ccco2)cc1
C -1.2199 2.8284 -1.0250
H -1.0513 -4.8741 3.2239
H 1.4801 -5.3913 2.3406
C 2.0365 0.0323 -0.9688
C 0.3456 -2.6079 1.3024
C -1.1369 1.8441 -2.0022
C -0.4309 -4.2637 2.5931
F -1.9614 4.9612 -1.6840
H -1.8970 1.7757 -2.7664
C -0.2450 2.9200 -0.0369
C 0.8241 -4.5572 2.1757
C -0.0742 0.9492 -1.9853
H -0.0112 0.1782 -2.7419
O 1.3157 -3.5628 1.3889
F -3.4091 3.3705 -1.7007
H 2.2831 -0.2773 -1.9879
C 0.6083 -1.4254 0.5164
C -2.3312 3.8329 -1.0587
C 1.7467 -1.1947 -0.1484
C 0.8121 2.0205 -0.0304
H -1.6562 -2.4284 2.1304
H -0.1987 -0.7037 0.4928
H 1.5682 2.0872 0.7408
C -0.7456 -2.9907 2.0238
H 2.5361 -1.9359 -0.1062
F -2.7212 4.1870 0.1718
H -0.3160 3.6860 0.7217
H 2.9368 0.5118 -0.5751
C 0.9127 1.0278 -1.0046

Rotational constants (GHz): 0.917, 0.159, 0.146